**Conformers, computed (gas phase, atoms numbered as in the SMILES, hydrogens last, ±0.004 eV)**

CO[C@@H](C[C@@H](N)O)C(=O)N[C@H]1SCO[C@@H]1C(C)(C)C

conformer,shape,relative energy (eV)
1,C1-O2-C3-C4 155°; O2-C3-C4-C5 -60°; C3-C4-C5-N6 -50°; C4-C5-N6-H27 179°; C4-C5-O7-H29 -47°; hydrogen bond O7-H···O2 1.98 Å,0.000
2,C1-O2-C3-C4 75°; O2-C3-C4-C5 58°; C3-C4-C5-N6 174°; C4-C5-N6-H27 65°; C4-C5-O7-H29 51°; hydrogen bond O7-H···O2 2.02 Å,0.021
3,C1-O2-C3-C4 68°; O2-C3-C4-C5 56°; C3-C4-C5-N6 86°; C4-C5-N6-H27 -146°; C4-C5-O7-H29 -94°; hydrogen bond N6-H···O9 2.24 Å,0.054
4,C1-O2-C3-C4 143°; O2-C3-C4-C5 -87°; C3-C4-C5-N6 50°; C4-C5-N6-H27 55°; C4-C5-O7-H29 61°,0.073
5,C1-O2-C3-C4 156°; O2-C3-C4-C5 -61°; C3-C4-C5-N6 -179°; C4-C5-N6-H27 -174°; C4-C5-O7-H29 176°,0.137

CO[C@@H](CC1(C(=O)/N=C\c2nncs2)CNCNC1)C(C)=O

conformer,shape,relative energy (eV)
1,C1-O2-C3-C4 -62°; O2-C3-C4-C5 -65°; C3-C4-C5-C6 -48°; C4-C5-C6-O7 118°; C5-C6-N8-C9 -116°; C4 on C5 axial; C6 on C5 equatorial,0.000
2,C1-O2-C3-C4 172°; O2-C3-C4-C5 -63°; C3-C4-C5-C6 -153°; C4-C5-C6-O7 125°; C5-C6-N8-C9 123°; C4 on C5 equatorial; C6 on C5 axial; hydrogen bond N16-H···O7 2.28 Å,0.056
3,C1-O2-C3-C4 166°; O2-C3-C4-C5 -61°; C3-C4-C5-C6 -153°; C4-C5-C6-O7 -49°; C5-C6-N8-C9 -109°; C4 on C5 equatorial; C6 on C5 axial; hydrogen bond N16-H···N8 2.26 Å,0.067
4,C1-O2-C3-C4 144°; O2-C3-C4-C5 65°; C3-C4-C5-C6 -49°; C4-C5-C6-O7 91°; C5-C6-N8-C9 -116°; C4 on C5 equatorial; C6 on C5 axial,0.076
5,C1-O2-C3-C4 -58°; O2-C3-C4-C5 -76°; C3-C4-C5-C6 -179°; C4-C5-C6-O7 167°; C5-C6-N8-C9 109°; C4 on C5 axial; C6 on C5 equatorial; hydrogen bond N16-H···O2 2.05 Å,0.092

CO[C@@H](CC1(CCO)CCCCC1)C1CCNCC1

conformer,shape,relative energy (eV)
1,C1-O2-C3-C4 169°; O2-C3-C4-C5 -64°; C3-C4-C5-C6 107°; C4-C5-C6-C7 -51°; C5-C6-C7-O8 -64°; C4 on C5 equatorial; C6 on C5 axial; C3 on C14 equatorial; hydrogen bond O8-H···O2 1.91 Å,0.000
2,C1-O2-C3-C4 167°; O2-C3-C4-C5 -55°; C3-C4-C5-C6 72°; C4-C5-C6-C7 48°; C5-C6-C7-O8 -74°; hydrogen bond O8-H···O2 1.84 Å,0.070
3,C1-O2-C3-C4 77°; O2-C3-C4-C5 -122°; C3-C4-C5-C6 -176°; C4-C5-C6-C7 -66°; C5-C6-C7-O8 -178°; C4 on C5 equatorial; C6 on C5 axial; C3 on C14 equatorial,0.088
4,C1-O2-C3-C4 163°; O2-C3-C4-C5 -135°; C3-C4-C5-C6 58°; C4-C5-C6-C7 38°; C5-C6-C7-O8 66°; C4 on C5 equatorial; C6 on C5 axial; C3 on C14 equatorial,0.134
5,C1-O2-C3-C4 151°; O2-C3-C4-C5 -84°; C3-C4-C5-C6 -72°; C4-C5-C6-C7 170°; C5-C6-C7-O8 -86°; C4 on C5 axial; C6 on C5 equatorial; C3 on C14 axial,0.207

CO[C@@H](C[C@@H]1CCCN1)c1ccno1

conformer,shape,relative energy (eV)
1,C1-O2-C3-C4 174°; O2-C3-C4-C5 -178°; C3-C4-C5-C6 -180°; O2-C3-C10-C11 123°,0.000
2,C1-O2-C3-C4 161°; O2-C3-C4-C5 -71°; C3-C4-C5-C6 -174°; O2-C3-C10-C11 -23°; hydrogen bond N9-H···O2 2.17 Å,0.024
3,C1-O2-C3-C4 157°; O2-C3-C4-C5 65°; C3-C4-C5-C6 -70°; O2-C3-C10-C11 -14°,0.044
4,C1-O2-C3-C4 82°; O2-C3-C4-C5 -177°; C3-C4-C5-C6 178°; O2-C3-C10-C11 -22°,0.051
5,C1-O2-C3-C4 -67°; O2-C3-C4-C5 -59°; C3-C4-C5-C6 -172°; O2-C3-C10-C11 77°,0.057

CO[C@@H](C[C@H]1CCCN1)c1ccno1

conformer,shape,relative energy (eV)
1,C1-O2-C3-C4 159°; O2-C3-C4-C5 -67°; C3-C4-C5-C6 177°; O2-C3-C10-C11 -22°,0.000
2,C1-O2-C3-C4 168°; O2-C3-C4-C5 179°; C3-C4-C5-C6 61°; O2-C3-C10-C11 -43°,0.036
3,C1-O2-C3-C4 165°; O2-C3-C4-C5 67°; C3-C4-C5-C6 178°; O2-C3-C10-C11 -34°; hydrogen bond N9-H···O2 2.12 Å,0.048
4,C1-O2-C3-C4 153°; O2-C3-C4-C5 -86°; C3-C4-C5-C6 -79°; O2-C3-C10-C11 -17°,0.056
5,C1-O2-C3-C4 172°; O2-C3-C4-C5 -175°; C3-C4-C5-C6 -76°; O2-C3-C10-C11 123°,0.064

CO[C@@H](C[C@@H]1CCCNC1)[C@H](CS(C)(=O)=O)c1ccncc1O

conformer,shape,relative energy (eV)
1,C1-O2-C3-C4 165°; O2-C3-C4-C5 -67°; C3-C4-C5-C6 -58°; O2-C3-C11-C12 -58°; C3-C11-C12-S13 156°; C4 on C5 axial,0.000
2,C1-O2-C3-C4 153°; O2-C3-C4-C5 -88°; C3-C4-C5-C6 -178°; O2-C3-C11-C12 -62°; C3-C11-C12-S13 177°; C4 on C5 equatorial; hydrogen bond O23-H···O15 1.79 Å,0.007
3,C1-O2-C3-C4 -63°; O2-C3-C4-C5 -68°; C3-C4-C5-C6 65°; O2-C3-C11-C12 158°; C3-C11-C12-S13 171°; C4 on C5 equatorial; hydrogen bond O23-H···O16 1.86 Å,0.016
4,C1-O2-C3-C4 113°; O2-C3-C4-C5 -64°; C3-C4-C5-C6 -154°; O2-C3-C11-C12 53°; C3-C11-C12-S13 80°; C4 on C5 axial,0.057
5,C1-O2-C3-C4 84°; O2-C3-C4-C5 72°; C3-C4-C5-C6 -67°; O2-C3-C11-C12 -178°; C3-C11-C12-S13 169°; C4 on C5 equatorial,0.064